Bond dissociation enthalpies, computed (isolated molecules, 298.15 K, some bonds left out, ±2 kJ/mol):

**C=CCNS(=O)(=O)c1cccc(C(F)(F)F)c1**

bond: radicals formed | bond dissociation enthalpy (kJ/mol)
C-C: vinyl radical ([CH]=C) + [CH2]NS(=O)(=O)c1cccc(C(F)(F)F)c1 | 401.6
C-N: allyl radical ([CH2]C=C) + [NH]S(=O)(=O)c1cccc(C(F)(F)F)c1 | 315.1
N-S: C=CC[NH] + O=[S](=O)c1cccc(C(F)(F)F)c1 | 315.9
C-S: C=CCN[S](=O)=O + FC(F)(F)c1c[c]ccc1 | 353.1
C-C: C=CCNS(=O)(=O)c1c[c]ccc1 + F[C](F)F | 458.4
C-F: C=CCNS(=O)(=O)c1cccc([C](F)F)c1 + fluorine atom ([F]) | 496.1
C-H: [CH]=CCNS(=O)(=O)c1cccc(C(F)(F)F)c1 + hydrogen atom ([H]) | 464.6
C-H: C=[C]CNS(=O)(=O)c1cccc(C(F)(F)F)c1 + hydrogen atom ([H]) | 455.8
C-H: C=C[CH]NS(=O)(=O)c1cccc(C(F)(F)F)c1 + hydrogen atom ([H]) | 338.7
N-H: C=CC[N]S(=O)(=O)c1cccc(C(F)(F)F)c1 + hydrogen atom ([H]) | 426.0
C-H: C=CCNS(=O)(=O)c1[c]ccc(C(F)(F)F)c1 + hydrogen atom ([H]) | 480.3
C-H: C=CCNS(=O)(=O)c1c[c]cc(C(F)(F)F)c1 + hydrogen atom ([H]) | 476.1
C-H: C=CCNS(=O)(=O)c1cc[c]c(C(F)(F)F)c1 + hydrogen atom ([H]) | 479.6
C-H: C=CCNS(=O)(=O)c1[c]c(C(F)(F)F)ccc1 + hydrogen atom ([H]) | 483.7

**N#CCCC(=S)c1ccccc1**

C-C: [C]#N + [CH2]CC(=S)c1ccccc1 | 502.8
C-C: [CH2]C#N + [CH2]C(=S)c1ccccc1 | 271.0
C-C: [CH2]CC#N + S=[C]c1ccccc1 | 344.8
C-C: N#CCC[C]=S + phenyl radical ([c]1ccccc1) | 415.3
C-H: N#C[CH]CC(=S)c1ccccc1 + hydrogen atom ([H]) | 386.9
C-H: N#CC[CH]C(=S)c1ccccc1 + hydrogen atom ([H]) | 343.0
C-H: N#CCCC(=S)c1[c]cccc1 + hydrogen atom ([H]) | 463.9
C-H: N#CCCC(=S)c1c[c]ccc1 + hydrogen atom ([H]) | 472.0
C-H: N#CCCC(=S)c1cc[c]cc1 + hydrogen atom ([H]) | 472.6

**CC(C)(C)c1ccc(C#N)o1**

C-C: methyl radical ([CH3]) + C[C](C)c1ccc(C#N)o1 | 303.9
C-C: tert-butyl radical (C[C](C)C) + N#Cc1cc[c]o1 | 465.6
C-C: CC(C)(C)c1cc[c]o1 + [C]#N | 583.2
C-H: [CH2]C(C)(C)c1ccc(C#N)o1 + hydrogen atom ([H]) | 431.6
C-H: CC(C)(C)c1[c]cc(C#N)o1 + hydrogen atom ([H]) | 503.4
C-H: CC(C)(C)c1c[c]c(C#N)o1 + hydrogen atom ([H]) | 505.0

**Fc1ccc(F)cc1**

C-F: fluorine atom ([F]) + Fc1cc[c]cc1 | 528.4
C-H: Fc1[c]cc(F)cc1 + hydrogen atom ([H]) | 483.4

**NC(=O)Cc1ccc(F)cc1**

C-N: amino radical ([NH2]) + O=[C]Cc1ccc(F)cc1 | 413.2
C-C: N[C]=O + [CH2]c1ccc(F)cc1 | 312.1
C-C: [CH2]C(N)=O + Fc1cc[c]cc1 | 416.8
C-F: NC(=O)Cc1cc[c]cc1 + fluorine atom ([F]) | 525.4
N-H: [NH]C(=O)Cc1ccc(F)cc1 + hydrogen atom ([H]) | 468.0
C-H: NC(=O)[CH]c1ccc(F)cc1 + hydrogen atom ([H]) | 354.6
C-H: NC(=O)Cc1[c]cc(F)cc1 + hydrogen atom ([H]) | 471.9
C-H: NC(=O)Cc1c[c]c(F)cc1 + hydrogen atom ([H]) | 478.8

**CS(=O)(=O)CC(=O)C=C(O)c1ccc(N)cc1**

C-S: methyl radical ([CH3]) + Nc1ccc(C(O)=CC(=O)C[S](=O)=O)cc1 | 308.9
C-S: C[S](=O)=O + [CH2]C(=O)C=C(O)c1ccc(N)cc1 | 272.9
C-C: [CH2]S(C)(=O)=O + Nc1ccc(C(O)=C[C]=O)cc1 | 379.8
C-C: CS(=O)(=O)C[C]=O + [CH]=C(O)c1ccc(N)cc1 | 482.0
C-O: CS(=O)(=O)CC(=O)C=[C]c1ccc(N)cc1 + hydroxyl radical ([OH]) | 471.9
C-N: CS(=O)(=O)CC(=O)C=C(O)c1cc[c]cc1 + amino radical ([NH2]) | 444.6
C-H: [CH2]S(=O)(=O)CC(=O)C=C(O)c1ccc(N)cc1 + hydrogen atom ([H]) | 437.5
C-H: CS(=O)(=O)[CH]C(=O)C=C(O)c1ccc(N)cc1 + hydrogen atom ([H]) | 412.3
C-H: CS(=O)(=O)CC(=O)[C]=C(O)c1ccc(N)cc1 + hydrogen atom ([H]) | 487.7
O-H: CS(=O)(=O)CC(=O)C=C([O])c1ccc(N)cc1 + hydrogen atom ([H]) | 397.3
C-H: CS(=O)(=O)CC(=O)C=C(O)c1[c]cc(N)cc1 + hydrogen atom ([H]) | 470.3
C-H: CS(=O)(=O)CC(=O)C=C(O)c1c[c]c(N)cc1 + hydrogen atom ([H]) | 475.6
N-H: CS(=O)(=O)CC(=O)C=C(O)c1ccc([NH])cc1 + hydrogen atom ([H]) | 384.4

**C1=CN(Cc2ccccc2)C=CN1**

C-N: C1=CNC=C[N]1 + benzyl radical ([CH2]c1ccccc1) | 148.2
C-C: [CH2]N1C=CNC=C1 + phenyl radical ([c]1ccccc1) | 385.7
C-H: [C]1=CN(Cc2ccccc2)C=CN1 + hydrogen atom ([H]) | 412.9
C-H: [C]1=CNC=CN1Cc1ccccc1 + hydrogen atom ([H]) | 409.2
C-H: [CH](c1ccccc1)N1C=CNC=C1 + hydrogen atom ([H]) | 337.8
C-H: [c]1ccccc1CN1C=CNC=C1 + hydrogen atom ([H]) | 474.0
C-H: [c]1cccc(CN2C=CNC=C2)c1 + hydrogen atom ([H]) | 470.2
C-H: [c]1ccc(CN2C=CNC=C2)cc1 + hydrogen atom ([H]) | 471.5
N-H: C1=CN(Cc2ccccc2)C=C[N]1 + hydrogen atom ([H]) | 259.2